Computed electron affinities of radicals (gas phase, 298.15 K, machine-learned potential, ±2 kJ/mol):

| radical | anion | electron affinity (kJ/mol) |
| --- | --- | --- |
| [CH2]C(=O)Nc1cccc(NC(C)=O)n1 | [CH2-]C(=O)Nc1cccc(NC(C)=O)n1 | 207 |
| CC(=O)[N]c1cccc(NC(C)=O)n1 | CC(=O)[N-]c1cccc(NC(C)=O)n1 | 292 |
| [CH2]C(=O)Nc1cccc([N+](=O)[O-])n1 | [CH2-]C(=O)Nc1cccc([N+](=O)[O-])n1 | 238 |
| CC(=O)[N]c1cccc([N+](=O)[O-])n1 | CC(=O)[N-]c1cccc([N+](=O)[O-])n1 | 340 |
| [CH2]C(=O)Oc1cccc(-c2ccccc2)n1 | [CH2-]C(=O)Oc1cccc(-c2ccccc2)n1 | 229 |